**Conformers (computed, gas phase, atoms numbered as in the SMILES, hydrogens last, ±0.1 kcal/mol)**

c1ccc(/N=N/c2ncncc2CNc2cnon2)cc1

| conformer | shape | ΔE (kcal/mol) |
| --- | --- | --- |
| 1 | C3-C4-N5-N6 168°; N5-N6-C7-N8 -136°; C11-C12-C13-N14 95°; C12-C13-N14-C15 -177°; C13-N14-C15-C16 -168°; hydrogen bond N14-H···N5 2.27 Å | 0.00 |
| 2 | C3-C4-N5-N6 168°; N5-N6-C7-N8 -36°; C11-C12-C13-N14 119°; C12-C13-N14-C15 -64°; C13-N14-C15-C16 167° | 0.23 |
| 3 | C3-C4-N5-N6 164°; N5-N6-C7-N8 -43°; C11-C12-C13-N14 -114°; C12-C13-N14-C15 69°; C13-N14-C15-C16 -168° | 0.53 |
| 4 | C3-C4-N5-N6 -170°; N5-N6-C7-N8 123°; C11-C12-C13-N14 114°; C12-C13-N14-C15 -66°; C13-N14-C15-C16 168° | 1.59 |

C=C[C@H](Cc1ccccc1)C[C@H](Br)C=C

| conformer | shape | ΔE (kcal/mol) |
| --- | --- | --- |
| 1 | C1-C2-C3-C4 -123°; C2-C3-C4-C5 174°; C3-C4-C5-C6 -69°; C2-C3-C11-C12 -63°; C3-C11-C12-Br13 -64° | 0.00 |
| 2 | C1-C2-C3-C4 -119°; C2-C3-C4-C5 65°; C3-C4-C5-C6 -101°; C2-C3-C11-C12 -61°; C3-C11-C12-Br13 -64° | 0.30 |
| 3 | C1-C2-C3-C4 -119°; C2-C3-C4-C5 -63°; C3-C4-C5-C6 88°; C2-C3-C11-C12 -61°; C3-C11-C12-Br13 -64° | 0.46 |
| 4 | C1-C2-C3-C4 -122°; C2-C3-C4-C5 174°; C3-C4-C5-C6 -69°; C2-C3-C11-C12 -61°; C3-C11-C12-Br13 -64° | 0.57 |
| 5 | C1-C2-C3-C4 -120°; C2-C3-C4-C5 65°; C3-C4-C5-C6 -101°; C2-C3-C11-C12 -61°; C3-C11-C12-Br13 -64° | 0.92 |

C=C[C@H](Cc1ccccc1)C[C@@H](Br)C=C

| conformer | shape | ΔE (kcal/mol) |
| --- | --- | --- |
| 1 | C1-C2-C3-C4 -119°; C2-C3-C4-C5 173°; C3-C4-C5-C6 -74°; C2-C3-C11-C12 -68°; C3-C11-C12-Br13 166° | 0.00 |
| 2 | C1-C2-C3-C4 -117°; C2-C3-C4-C5 -179°; C3-C4-C5-C6 -73°; C2-C3-C11-C12 -151°; C3-C11-C12-Br13 66° | 0.25 |
| 3 | C1-C2-C3-C4 -116°; C2-C3-C4-C5 63°; C3-C4-C5-C6 77°; C2-C3-C11-C12 179°; C3-C11-C12-Br13 56° | 0.43 |
| 4 | C1-C2-C3-C4 123°; C2-C3-C4-C5 -74°; C3-C4-C5-C6 -104°; C2-C3-C11-C12 -174°; C3-C11-C12-Br13 62° | 0.98 |
| 5 | C1-C2-C3-C4 -115°; C2-C3-C4-C5 -61°; C3-C4-C5-C6 -90°; C2-C3-C11-C12 -64°; C3-C11-C12-Br13 168° | 1.38 |

O=C1[C@H](Cl)CC[C@@H]1Oc1ccccc1

| conformer | shape | ΔE (kcal/mol) |
| --- | --- | --- |
| 1 | C6-C7-O8-C9 150°; C7-O8-C9-C10 -156° | 0.00 |
| 2 | C6-C7-O8-C9 164°; C7-O8-C9-C10 -167° | 0.07 |
| 3 | C6-C7-O8-C9 76°; C7-O8-C9-C10 -175° | 0.91 |

C=C[C@H](N/C=C/Oc1ccccc1)SC

| conformer | shape | ΔE (kcal/mol) |
| --- | --- | --- |
| 1 | C1-C2-C3-N4 19°; C2-C3-N4-C5 164°; C3-N4-C5-C6 9°; C5-C6-O7-C8 -134°; C6-O7-C8-C9 -166° | 0.00 |
| 2 | C1-C2-C3-N4 6°; C2-C3-N4-C5 73°; C3-N4-C5-C6 3°; C5-C6-O7-C8 -132°; C6-O7-C8-C9 17° | 0.82 |
| 3 | C1-C2-C3-N4 -122°; C2-C3-N4-C5 162°; C3-N4-C5-C6 10°; C5-C6-O7-C8 -134°; C6-O7-C8-C9 14° | 1.06 |
| 4 | C1-C2-C3-N4 -127°; C2-C3-N4-C5 65°; C3-N4-C5-C6 135°; C5-C6-O7-C8 135°; C6-O7-C8-C9 164° | 1.90 |
| 5 | C1-C2-C3-N4 16°; C2-C3-N4-C5 174°; C3-N4-C5-C6 -126°; C5-C6-O7-C8 0°; C6-O7-C8-C9 90° | 2.54 |

COc1ccc([C@H]2C(=O)NC(=O)[C@H]2CC#N)cc1

| conformer | shape | ΔE (kcal/mol) |
| --- | --- | --- |
| 1 | C1-O2-C3-C4 0°; C5-C6-C7-C8 139°; C11-C13-C14-C15 -172° | 0.00 |
| 2 | C1-O2-C3-C4 0°; C5-C6-C7-C8 -37°; C11-C13-C14-C15 -170° | 0.27 |
| 3 | C1-O2-C3-C4 1°; C5-C6-C7-C8 -25°; C11-C13-C14-C15 55° | 1.08 |